Conformers (calculated, isolated molecules, atoms numbered as in the SMILES, hydrogens last, ±0.004 eV)

**C=C(C)BCCCl**

{"conformer": "1", "shape": "C1-C2-B4-C5 179°; C2-B4-C5-C6 179°; B4-C5-C6-Cl7 -179°", "energy_above_the_lowest_ev": 0.000}
{"conformer": "2", "shape": "C1-C2-B4-C5 -177°; C2-B4-C5-C6 -157°; B4-C5-C6-Cl7 64°", "energy_above_the_lowest_ev": 0.008}
{"conformer": "3", "shape": "C1-C2-B4-C5 -2°; C2-B4-C5-C6 172°; B4-C5-C6-Cl7 178°", "energy_above_the_lowest_ev": 0.073}

**C=C(C)BCCc1ccccc1**

{"conformer": "1", "shape": "C1-C2-B4-C5 -173°; C2-B4-C5-C6 -108°; B4-C5-C6-C7 64°; C5-C6-C7-C8 -89°", "energy_above_the_lowest_ev": 0.000}
{"conformer": "2", "shape": "C1-C2-B4-C5 -175°; C2-B4-C5-C6 -155°; B4-C5-C6-C7 68°; C5-C6-C7-C8 -96°", "energy_above_the_lowest_ev": 0.016}
{"conformer": "3", "shape": "C1-C2-B4-C5 -174°; C2-B4-C5-C6 -161°; B4-C5-C6-C7 70°; C5-C6-C7-C8 -87°", "energy_above_the_lowest_ev": 0.020}
{"conformer": "4", "shape": "C1-C2-B4-C5 -180°; C2-B4-C5-C6 179°; B4-C5-C6-C7 179°; C5-C6-C7-C8 90°", "energy_above_the_lowest_ev": 0.028}